One bond to hydrogen stretched or pressed, calculated positions (Å) and forces (kJ/mol/Å, ±0.9). Atoms in the order of the SMILES, hydrogens last

molecule	bond	relaxed length (Å)	length (Å)	force on H, away from its neighbour (kJ/mol/Å)	energy above the relaxed shape (kJ/mol)
C[Si](C)(C)CC(=O)/N=C\OC(F)(F)F	C1–H16	1.091	1.418	-430.6	95.2
COCc1cccnc1-c1cccs1	C12–H24	1.080	1.403	-467.8	102.4
C=C[C@H](NC(C)=O)S/C=C\Br	C6–H17	1.089	1.001	366.9	14.9
CC/C=C\OCC(C)C	C8–H21	1.088	1.197	-257.0	15.5

# C[Si](C)(C)CC(=O)/N=C\OC(F)(F)F

atom	x (Å)	y (Å)	z (Å)	Fx (kJ/mol/Å)	Fy (kJ/mol/Å)	Fz (kJ/mol/Å)
C1	-1.377	2.047	0.501	-178.3	225.3	201.0
Si2	-0.243	1.018	1.562	-9.1	11.5	25.1
C3	1.018	2.098	2.410	-0.3	0.2	1.2
C4	-1.214	0.024	2.801	0.5	0.5	-2.2
C5	0.726	-0.190	0.457	-3.9	3.8	-5.9
C6	-0.162	-1.205	-0.171	0.6	-0.1	-3.6
O7	-0.477	-2.254	0.331	-0.6	-2.2	1.8
N8	-0.762	-0.784	-1.395	0.4	1.4	2.4
C9	-0.301	-1.161	-2.493	-0.7	0.8	0.3
O10	0.832	-1.949	-2.574	0.3	-1.5	1.1
C11	1.214	-2.316	-3.824	1.3	1.3	-3.1
F12	0.271	-3.023	-4.439	-0.2	0.1	0.3
F13	2.300	-3.046	-3.717	-0.7	0.4	0.5
F14	1.477	-1.256	-4.588	-0.2	-1.2	1.1
H15	-0.816	2.620	-0.239	-13.8	21.7	12.4
H16	-2.107	2.965	1.298	220.7	-278.4	-243.3
H17	-2.090	1.419	-0.035	-18.8	17.8	13.2
H18	1.624	2.645	1.687	0.7	0.6	-0.3
H19	0.527	2.829	3.054	-0.3	-1.1	-1.7
H20	1.690	1.506	3.034	0.6	-0.3	-1.0
H21	-1.925	-0.636	2.303	0.0	-0.4	0.5
H22	-1.770	0.680	3.472	0.3	0.6	-1.3
H23	-0.556	-0.600	3.406	0.7	-1.0	0.4
H24	1.442	-0.714	1.090	-0.1	1.0	2.1
H25	1.258	0.386	-0.302	0.8	-1.0	-0.1
H26	-0.747	-0.892	-3.442	-0.1	0.2	-0.6

# COCc1cccnc1-c1cccs1

atom	x (Å)	y (Å)	z (Å)	Fx (kJ/mol/Å)	Fy (kJ/mol/Å)	Fz (kJ/mol/Å)
C1	-2.570	-1.166	-1.046	-0.8	-3.4	-2.1
O2	-1.752	-1.371	0.086	1.1	0.7	1.0
C3	-0.401	-1.632	-0.251	-1.7	-2.6	-1.0
C4	0.317	-0.468	-0.879	0.1	-0.1	-0.2
C5	0.534	-0.470	-2.253	1.0	0.2	2.8
C6	1.237	0.561	-2.858	-0.2	-1.2	-4.5
C7	1.730	1.567	-2.041	-0.6	1.4	4.3
N8	1.540	1.601	-0.725	-2.2	-2.1	1.1
C9	0.829	0.619	-0.142	1.3	0.6	-4.8
C10	0.697	0.763	1.311	0.5	2.0	9.0
C11	-0.219	0.246	2.198	-23.2	-14.6	9.9
C12	0.023	0.657	3.534	-231.0	-109.1	315.2
C13	1.113	1.475	3.637	-11.3	-2.2	34.7
S14	1.841	1.770	2.122	-2.1	-1.2	-2.6
H15	-3.587	-1.050	-0.683	0.0	0.7	-0.2
H16	-2.526	-2.029	-1.720	0.2	1.9	1.5
H17	-2.281	-0.270	-1.599	0.5	0.6	-0.1
H18	-0.358	-2.483	-0.941	0.1	1.5	0.9
H19	0.085	-1.918	0.679	0.5	-0.1	0.1
H20	0.162	-1.298	-2.843	-0.8	-0.3	-0.3
H21	1.414	0.577	-3.923	-0.3	0.0	1.5
H22	2.307	2.384	-2.455	1.2	0.8	-0.7
H23	-1.056	-0.362	1.896	0.9	0.8	0.3
H24	-0.776	0.279	4.624	266.5	126.2	-363.1
H25	1.516	1.928	4.528	0.3	-0.3	-2.3

# C=C[C@H](NC(C)=O)S/C=C\Br

atom	x (Å)	y (Å)	z (Å)	Fx (kJ/mol/Å)	Fy (kJ/mol/Å)	Fz (kJ/mol/Å)
C1	-2.549	0.322	2.306	0.2	-2.6	-0.7
C2	-1.581	0.888	1.590	-1.3	-0.4	0.9
C3	-0.849	0.177	0.496	1.9	-0.4	0.8
N4	0.577	0.222	0.702	-2.3	-2.0	-1.0
C5	1.375	-0.866	0.506	-2.3	2.0	7.6
C6	2.850	-0.626	0.694	-152.4	12.1	312.3
O7	0.929	-1.957	0.192	0.9	1.1	-1.3
S8	-1.347	0.965	-1.081	0.2	0.1	-2.3
C9	-0.484	-0.080	-2.181	-0.7	0.8	2.9
C10	-0.331	0.168	-3.479	-0.5	0.9	-2.7
Br11	-1.011	1.720	-4.295	0.6	-0.6	0.5
H12	-2.854	-0.701	2.127	1.1	2.0	0.1
H13	-3.060	0.868	3.084	-0.8	0.7	0.9
H14	-1.292	1.917	1.775	0.4	0.8	-0.5
H15	-1.126	-0.874	0.460	-0.4	-0.2	0.3
H16	1.007	1.120	0.839	0.2	-0.4	0.8
H17	3.293	-0.668	-0.203	162.5	-15.5	-328.6
H18	3.071	0.334	1.156	-3.0	-0.5	5.4
H19	3.255	-1.428	1.306	-4.1	2.5	5.0
H20	-0.081	-0.996	-1.765	-0.1	0.0	0.0
H21	0.173	-0.504	-4.154	0.1	-0.3	-0.1

# CC/C=C\OCC(C)C

atom	x (Å)	y (Å)	z (Å)	Fx (kJ/mol/Å)	Fy (kJ/mol/Å)	Fz (kJ/mol/Å)
C1	-1.133	2.706	1.896	-1.2	1.5	-0.1
C2	-1.959	1.605	1.236	-1.9	-1.0	1.4
C3	-1.551	0.244	1.706	-1.6	2.9	3.8
C4	-1.153	-0.749	0.913	1.3	-3.3	-1.2
O5	-1.144	-0.639	-0.446	0.0	-2.6	-1.6
C6	-0.207	-1.494	-1.086	-0.1	3.9	-0.6
C7	1.235	-1.066	-0.862	-6.9	9.6	6.8
C8	1.449	0.376	-1.302	-134.2	138.3	118.2
C9	2.163	-2.019	-1.604	4.6	2.5	-2.6
H10	-0.080	2.605	1.637	1.1	0.0	0.1
H11	-1.214	2.657	2.982	-0.1	0.0	-0.2
H12	-1.470	3.693	1.579	0.9	-1.0	0.2
H13	-3.016	1.766	1.462	1.5	-0.1	0.1
H14	-1.857	1.655	0.153	-0.2	0.1	-1.2
H15	-1.575	0.040	2.770	0.1	-0.2	-2.5
H16	-0.848	-1.715	1.303	-0.3	0.4	0.4
H17	-0.356	-2.524	-0.745	-0.5	-1.5	1.0
H18	-0.448	-1.446	-2.148	-0.8	-0.4	0.6
H19	1.444	-1.138	0.210	-0.5	-0.2	-0.9
H20	2.482	0.680	-1.132	-6.0	5.8	5.1
H21	0.731	1.123	-0.702	154.2	-159.6	-129.6
H22	1.238	0.484	-2.367	-6.7	5.8	2.4
H23	3.206	-1.758	-1.429	-1.7	-0.4	-0.4
H24	2.016	-3.051	-1.286	-0.9	0.2	0.1
H25	1.984	-1.968	-2.680	-0.2	-0.7	0.5